## Torsional energies of N#C/C=C/C=C/c1ccccc1 (computed, gas phase, the rest relaxed at each angle, atoms numbered as in the SMILES, hydrogens last, machine-learned potential, ±0.1 kcal/mol)

C5-C6-C7-C8 angle (degrees),energy (kcal/mol)
-165,0.1
-150,0.5
-135,1.4
-120,2.7
-105,3.9
-90,4.5
-75,3.9
-60,2.7
-45,1.4
-30,0.5
-15,0.1
0,0.0
15,0.1
30,0.5
45,1.4
60,2.7
75,3.9
90,4.5
105,3.9
120,2.7
135,1.4
150,0.5
165,0.1
180,0.0